Enthalpies of homolysis of OCCC(O)CF (calculated, isolated molecules, 298.15 K, from a machine-learned potential, ±0.4 kcal/mol)

| bond | radicals formed | enthalpy of homolysis (kcal/mol) |
| --- | --- | --- |
| C-O | [OH] (hydroxyl radical) + [CH2]CC(O)CF | 95.9 |
| C-C | [CH2]O + [CH2]C(O)CF | 89.0 |
| C-C | [CH2]CO + O[CH]CF | 88.8 |
| C-O | OCC[CH]CF + [OH] (hydroxyl radical) | 96.5 |
| C-C | O[CH]CCO + [CH2]F | 88.2 |
| C-F | [CH2]C(O)CCO + [F] (fluorine atom) | 114.4 |
| O-H | [O]CCC(O)CF + [H] (hydrogen atom) | 105.9 |
| C-H | O[CH]CC(O)CF + [H] (hydrogen atom) | 93.7 |
| C-H | OC[CH]C(O)CF + [H] (hydrogen atom) | 100.8 |
| C-H | OCC[C](O)CF + [H] (hydrogen atom) | 93.2 |
| O-H | [O]C(CF)CCO + [H] (hydrogen atom) | 109.1 |
| C-H | OCCC(O)[CH]F + [H] (hydrogen atom) | 101.7 |